Computed forces (±0.009 eV/Å), one bond to hydrogen stretched or pressed. Atoms in the order of the SMILES, hydrogens last

molecule,bond,relaxed length (Å),length (Å),"force on H, away from its neighbour (eV/Å)",energy above the relaxed shape (eV)
CC(=O)CCC(=O)C[C@@H](O)[C@@H]1CO1,C8–H22,1.10,1.00,3.68,0.15
CN(COc1ccccc1)C(=O)CC1CC1,C13–H28,1.09,0.97,6.27,0.36
CC(=O)C[C@@H](Cl)C(=O)O,O9–H16,0.97,1.16,-5.10,0.61
CC[C@@H]1CC[C@@H]([S@](C)=O)C1,C5–H20,1.09,1.00,3.57,0.14